Electron affinities of radicals (calculated, isolated molecules, 298.15 K, from a machine-learned potential, ±2 kJ/mol):

| radical | anion | electron affinity (kJ/mol) |
| --- | --- | --- |
| CSCOC(=O)[C](O)O | CSCOC(=O)[C-](O)O | 127 |
| CSCOC(=O)C([O])O | CSCOC(=O)C([O-])O | 299 |